Tautomeric equilibria, calculated (gas phase, 298.15 K, ±2 kJ/mol)

{"tautomer_a": "CC=c1ncc(=C(C)O)cn1", "tautomer_b": "CCc1ncc(C(C)=O)cn1", "delta_h_a_to_b_kj_per_mol": -115.3, "delta_g_a_to_b_kj_per_mol": -115.8, "b_at_equilibrium": ">99"}
{"tautomer_a": "C=C(O)C1C=NC(=CC)N=C1", "tautomer_b": "CCc1ncc(C(C)=O)cn1", "delta_h_a_to_b_kj_per_mol": -167.4, "delta_g_a_to_b_kj_per_mol": -169.3, "b_at_equilibrium": ">99"}
{"tautomer_a": "CC=C1N=CC(C(C)=O)=CN1", "tautomer_b": "CCc1ncc(C(C)=O)cn1", "delta_h_a_to_b_kj_per_mol": -77.8, "delta_g_a_to_b_kj_per_mol": -77.8, "b_at_equilibrium": ">99"}
{"tautomer_a": "CCOC(O)=CCc1ccccc1", "tautomer_b": "CCOC(=O)CCc1ccccc1", "delta_h_a_to_b_kj_per_mol": -107.3, "delta_g_a_to_b_kj_per_mol": -105.4, "b_at_equilibrium": ">99"}